# Computed tautomeric equilibria (gas phase, 298.15 K, ±2 kJ/mol)

tautomer A: tautomer B, ΔH (A to B) (kJ/mol), ΔG (A to B) (kJ/mol), B at equilibrium (%)
C#CCC(O)=CC(=O)CC(=O)OC: C#CC=C(O)C=C(O)C=C(O)OC, 103, 104, <1
C#CCC(O)=CC(=O)CC(=O)OC: C#CC=C(O)CC(=O)C=C(O)OC, 51, 55, <1
C#CCC(O)=CC(=O)CC(=O)OC: C#CCC(=O)CC(=O)CC(=O)OC, 13, 11, 1
C#CCC(O)=CC(=O)CC1CC1: C#CCC(=O)CC(=O)CC1CC1, 14, 11, 1
C#CCC(O)=CC(=O)CC1CC1: C#CCC(=O)CC(O)=CC1CC1, 49, 47, <1
C#CCC(O)=CC(=O)CC1CC1: C#CCC(=O)C=C(O)CC1CC1, -2, -2, 71
C#CCC(O)=CC(=O)CC1CC1: C#CC=C(O)C=C(O)CC1CC1, 35, 35, <1